# Conformers, computed (gas phase, atoms numbered as in the SMILES, hydrogens last, ±0.4 kJ/mol)

## CC(=O)N[C@H]1CCC=C1C(C)C

conformer	shape	ΔE (kJ/mol)
1	C1-C2-N4-C5 175°; C2-N4-C5-C6 145°; C8-C9-C10-C11 -120°	0.00
2	C1-C2-N4-C5 -175°; C2-N4-C5-C6 83°; C8-C9-C10-C11 10°	0.97
3	C1-C2-N4-C5 176°; C2-N4-C5-C6 130°; C8-C9-C10-C11 -115°	3.01
4	C1-C2-N4-C5 -179°; C2-N4-C5-C6 82°; C8-C9-C10-C11 -3°	3.73
5	C1-C2-N4-C5 -176°; C2-N4-C5-C6 82°; C8-C9-C10-C11 -117°	3.90

## CC(=O)N[C@H]1CCC=C1C(N)=O

conformer	shape	ΔE (kJ/mol)
1	C1-C2-N4-C5 -180°; C2-N4-C5-C6 144°; C8-C9-C10-N11 -179°; C9-C10-N11-H23 -10°; hydrogen bond N11-H···O3 1.94 Å	0.00
2	C1-C2-N4-C5 174°; C2-N4-C5-C6 69°; C8-C9-C10-N11 -29°; C9-C10-N11-H23 -17°; hydrogen bond N4-H···O12 2.02 Å	10.02
3	C1-C2-N4-C5 -170°; C2-N4-C5-C6 -54°; C8-C9-C10-N11 6°; C9-C10-N11-H23 172°	11.13
4	C1-C2-N4-C5 167°; C2-N4-C5-C6 72°; C8-C9-C10-N11 -40°; C9-C10-N11-H23 -17°; hydrogen bond N4-H···O12 2.24 Å	12.80
5	C1-C2-N4-C5 -173°; C2-N4-C5-C6 85°; C8-C9-C10-N11 175°; C9-C10-N11-H23 -175°	13.76

## CC(=O)N[C@H]1CCC=C1CF

conformer	shape	ΔE (kJ/mol)
1	C1-C2-N4-C5 177°; C2-N4-C5-C6 78°; C8-C9-C10-F11 116°	0.00
2	C1-C2-N4-C5 178°; C2-N4-C5-C6 159°; C8-C9-C10-F11 -1°	3.60
3	C1-C2-N4-C5 -176°; C2-N4-C5-C6 -54°; C8-C9-C10-F11 -130°	5.28
4	C1-C2-N4-C5 -174°; C2-N4-C5-C6 84°; C8-C9-C10-F11 4°	5.34
5	C1-C2-N4-C5 -13°; C2-N4-C5-C6 145°; C8-C9-C10-F11 -129°	12.22